Electron affinities of radicals (calculated, gas phase, 298.15 K, ±0.4 kcal/mol)

radical: anion | electron affinity (kcal/mol)
- [C]#Cc1cn[nH]n1: [C-]#Cc1cn[nH]n1 | 77.6
- C#CC1=N[N]N=C1: C#Cc1cn[n-]n1 | 83.9